Computed tautomers (isolated molecules, 298.15 K, ±3 kJ/mol)

tautomer A,tautomer B,ΔH (A to B) (kJ/mol),ΔG (A to B) (kJ/mol)
CC(=O)c1cccc(C(=O)NCN(C)C)c1,CC(=O)c1cccc(C(O)=NCN(C)C)c1,36,38
CC(=O)c1cccc(C(=O)NCN(C)C)c1,C=C(O)c1cccc(C(O)=NCN(C)C)c1,86,90
CC(=O)c1cccc(C(=O)NCN(C)C)c1,C=C(O)c1cccc(C(=O)NCN(C)C)c1,54,54
CC(=O)c1cccc(C(=O)NCN)c1,C=C(O)c1cccc(C(=O)NCN)c1,51,53
CC(=O)c1cccc(C(=O)NCN)c1,CC(=O)c1cccc(C(O)=NCN)c1,44,47
CC(=O)c1cccc(C(=O)NCN)c1,C=C(O)c1cccc(C(O)=NCN)c1,98,102
CC(=O)c1cccc(C(=O)NCS)c1,C=C(O)c1cccc(C(O)=NCS)c1,105,107
CC(=O)c1cccc(C(=O)NCS)c1,CC(=O)c1cccc(C(O)=NCS)c1,53,54
CC(=O)c1cccc(C(=O)NCS)c1,C=C(O)c1cccc(C(=O)NCS)c1,54,55
CC(C)(C)CNC(=O)c1cccc(C#N)c1,CC(C)(C)CN=C(O)c1cccc(C#N)c1,53,53
CC(C)(C)CNC(=O)c1cccc(C(=O)O)c1,CC(C)(C)CN=C(O)c1cccc(C(=O)O)c1,56,56
CC(C)(C)CNC(=O)c1cccc(Cl)c1,CC(C)(C)CN=C(O)c1cccc(Cl)c1,54,54
CC(C)(C)CNC(=O)c1cccc(N)c1,CC(C)(C)CN=C(O)c1cccc(N)c1,57,57
CC(C)(C)CNC(=O)c1cccc(O)c1,CC(C)(C)CN=C(O)C1=CC=CC(=O)C1,126,122
CC(C)(C)CNC(=O)c1cccc(O)c1,CC(C)(C)CNC(=O)C1=CC=CC(=O)C1,75,73
CC(C)(C)CNC(=O)c1cccc(O)c1,CC(C)(C)CN=C(O)c1cccc(O)c1,57,56